**Vibrations of O=S(=O)(OCBr)c1ccccc1, C7H7BrO3S, calculated (isolated molecules, harmonic)**

Frequencies (harmonic, cm-1): 21, 44, 50, 116, 183, 225, 286, 316, 324, 390, 404, 469, 509, 569, 592, 621, 635, 697, 714, 760, 776, 860, 949, 951, 996, 1015, 1016, 1046, 1057, 1102, 1123, 1178, 1199, 1224, 1278, 1328, 1331, 1350, 1434, 1483, 1490, 1518, 1634, 1638, 3128, 3190, 3201, 3208, 3216, 3217, 3221
Zero-point energy: 84.7 kcal/mol
Entropy at 298.15 K (vibrations below 60 cm^-1 counted as 60): 446.3 J/(mol K)
Rotational constants (GHz): 0.739, 0.575, 0.391